## Bond dissociation enthalpies of CSc1noc(N(C)c2c(F)cc3nnc(F)nc3c2N)c1CO, calculated (gas phase, 298.15 K, ±0.8 kcal/mol)

bond: radicals formed | bond dissociation enthalpy (kcal/mol)
C-S: [CH3] + CN(c1onc([S])c1CO)c1c(F)cc2nnc(F)nc2c1N | 72.9
C-S: C[S] + CN(c1on[c]c1CO)c1c(F)cc2nnc(F)nc2c1N | 92.3
C-N: CSc1no[c]c1CO + C[N]c1c(F)cc2nnc(F)nc2c1N | 89.2
C-N: CSc1noc([N]c2c(F)cc3nnc(F)nc3c2N)c1CO + [CH3] | 65.0
C-N: C[N]c1onc(SC)c1CO + Nc1[c]c(F)cc2nnc(F)nc12 | 84.5
C-F: CSc1noc(N(C)c2[c]cc3nnc(F)nc3c2N)c1CO + [F] | 124.1
C-F: CSc1noc(N(C)c2c(F)cc3nn[c]nc3c2N)c1CO + [F] | 128.9
C-N: CSc1noc(N(C)c2[c]c3nc(F)nnc3cc2F)c1CO + [NH2] | 112.3
C-C: CSc1[c]c(N(C)c2c(F)cc3nnc(F)nc3c2N)on1 + [CH2]O | 109.8
C-O: [CH2]c1c(SC)noc1N(C)c1c(F)cc2nnc(F)nc2c1N + [OH] | 83.0
C-H: [CH2]Sc1noc(N(C)c2c(F)cc3nnc(F)nc3c2N)c1CO + [H] | 96.8
C-H: [CH2]N(c1onc(SC)c1CO)c1c(F)cc2nnc(F)nc2c1N + [H] | 94.2
C-H: CSc1noc(N(C)c2c(F)[c]c3nnc(F)nc3c2N)c1CO + [H] | 118.7
N-H: CSc1noc(N(C)c2c(F)cc3nnc(F)nc3c2[NH])c1CO + [H] | 92.7
C-H: CSc1noc(N(C)c2c(F)cc3nnc(F)nc3c2N)c1[CH]O + [H] | 88.3
O-H: CSc1noc(N(C)c2c(F)cc3nnc(F)nc3c2N)c1C[O] + [H] | 105.4